One bond to hydrogen stretched or pressed: calculated positions (Å) and forces (meV/Å, ±9); atoms in the order of the SMILES, hydrogens last

| molecule | bond | relaxed length (Å) | length (Å) | force on H, away from its neighbour (meV/Å) | energy above the relaxed shape (meV) |
| --- | --- | --- | --- | --- | --- |
| CC/C(=N/CCC#N)OC | C6–H18 | 1.090 | 1.416 | -4473 | 991 |

CC/C(=N/CCC#N)OC

atom x y z Fx Fy Fz
C1 0.117 -0.828 -2.625 -34 8 -1
C2 -0.861 -0.284 -1.598 32 -10 11
C3 -0.382 -0.435 -0.182 -46 30 14
N4 0.756 -0.934 0.077 89 74 -22
C5 1.187 -0.959 1.463 58 -58 313
C6 2.085 0.256 1.723 1142 -17 3360
C7 1.370 1.512 1.496 196 -170 315
N8 0.786 2.489 1.294 -42 52 -37
O9 -1.227 -0.064 0.816 36 -6 -29
C10 -2.208 0.933 0.546 -26 8 26
H11 1.072 -0.314 -2.556 11 4 -1
H12 -0.285 -0.692 -3.627 9 -1 10
H13 0.303 -1.886 -2.461 5 -10 1
H14 -1.051 0.775 -1.785 -3 3 2
H15 -1.828 -0.785 -1.684 -10 -5 0
H16 0.362 -0.965 2.174 -4 -3 -2
H17 1.788 -1.853 1.618 -6 5 -2
H18 2.572 0.241 3.053 -1528 93 -4203
H19 2.939 0.229 1.047 111 6 271
H20 -2.743 1.073 1.480 9 -2 -13
H21 -1.729 1.870 0.264 1 0 -3
H22 -2.908 0.614 -0.224 -1 -4 -7